# Bond dissociation enthalpy by substituent (calculated, gas phase, 298.15 K, ±0.6 kcal/mol)

substituent: molecule | product | bond dissociation enthalpy (kcal/mol)
chloro: Clc1ccc2cccc(Cc3ccccc3)c2c1 | Clc1c[c]c2cccc(Cc3ccccc3)c2c1 + [H] | 113.1
bromo: Brc1ccc2cccc(Cc3ccccc3)c2c1 | Brc1c[c]c2cccc(Cc3ccccc3)c2c1 + [H] | 113.0
H: c1ccc(Cc2cccc3ccccc23)cc1 | [c]1cccc2c(Cc3ccccc3)cccc12 + [H] | 112.9
hydroxy: Oc1ccc2cccc(Cc3ccccc3)c2c1 | Oc1c[c]c2cccc(Cc3ccccc3)c2c1 + [H] | 113.1
amino: Nc1ccc2cccc(Cc3ccccc3)c2c1 | Nc1c[c]c2cccc(Cc3ccccc3)c2c1 + [H] | 112.9
mercapto: Sc1ccc2cccc(Cc3ccccc3)c2c1 | Sc1c[c]c2cccc(Cc3ccccc3)c2c1 + [H] | 113.0
fluoro: Fc1ccc2cccc(Cc3ccccc3)c2c1 | Fc1c[c]c2cccc(Cc3ccccc3)c2c1 + [H] | 113.3
methyl: Cc1ccc2cccc(Cc3ccccc3)c2c1 | Cc1c[c]c2cccc(Cc3ccccc3)c2c1 + [H] | 112.8

dimethylamino: CC(=O)Nc1ccc(N(C)C)[nH]1 | CC(=O)Nc1[c]cc(N(C)C)[nH]1 + [H] | 119.2
tert-butyl: CC(=O)Nc1ccc(C(C)(C)C)[nH]1 | CC(=O)Nc1[c]cc(C(C)(C)C)[nH]1 + [H] | 119.8
ethyl: CCc1ccc(NC(C)=O)[nH]1 | CCc1c[c]c(NC(C)=O)[nH]1 + [H] | 119.8
methoxycarbonyl: COC(=O)c1ccc(NC(C)=O)[nH]1 | COC(=O)c1c[c]c(NC(C)=O)[nH]1 + [H] | 120.0
vinyl: C=Cc1ccc(NC(C)=O)[nH]1 | C=Cc1c[c]c(NC(C)=O)[nH]1 + [H] | 120.0
nitro: CC(=O)Nc1ccc([N+](=O)[O-])[nH]1 | CC(=O)Nc1[c]cc([N+](=O)[O-])[nH]1 + [H] | 120.5
H: CC(=O)Nc1ccc[nH]1 | CC(=O)Nc1[c]cc[nH]1 + [H] | 119.9
acetamido: CC(=O)Nc1ccc(NC(C)=O)[nH]1 | CC(=O)Nc1[c]cc(NC(C)=O)[nH]1 + [H] | 120.1

cyano: N#Cc1cccc(S(=O)(=O)NCCO)c1 | N#Cc1[c]c(S(=O)(=O)NCCO)ccc1 + [H] | 115.9
carbamoyl: NC(=O)c1cccc(S(=O)(=O)NCCO)c1 | NC(=O)c1[c]c(S(=O)(=O)NCCO)ccc1 + [H] | 112.5
isopropyl: CC(C)c1cccc(S(=O)(=O)NCCO)c1 | CC(C)c1[c]c(S(=O)(=O)NCCO)ccc1 + [H] | 113.5
cyclopropyl: O=S(=O)(NCCO)c1cccc(C2CC2)c1 | O=S(=O)(NCCO)c1[c]c(C2CC2)ccc1 + [H] | 113.1
nitro: O=[N+]([O-])c1cccc(S(=O)(=O)NCCO)c1 | O=[N+]([O-])c1[c]c(S(=O)(=O)NCCO)ccc1 + [H] | 117.0
acetyl: CC(=O)c1cccc(S(=O)(=O)NCCO)c1 | CC(=O)c1[c]c(S(=O)(=O)NCCO)ccc1 + [H] | 112.9
methyl: Cc1cccc(S(=O)(=O)NCCO)c1 | Cc1[c]c(S(=O)(=O)NCCO)ccc1 + [H] | 114.5
acetamido: CC(=O)Nc1cccc(S(=O)(=O)NCCO)c1 | CC(=O)Nc1[c]c(S(=O)(=O)NCCO)ccc1 + [H] | 113.2